# Computed reaction energies (gas phase, 298.15 K, ±0.7 kcal/mol)

| reaction | ΔH (kcal/mol) | Gibbs energy of reaction (kcal/mol) |
| --- | --- | --- |
| CCC1CC(=O)N(C#N)C1 + chlorine (ClCl) ⇌ CCC1(Cl)CC(=O)N(C#N)C1 + hydrogen chloride (Cl) | -30.2 | -29.2 |
| CCC1CC(=O)N(C(C)(C)C)C1 + chlorine (ClCl) ⇌ CCC1CC(=O)N(C(C)(C)C)C1Cl + hydrogen chloride (Cl) | -34.5 | -33.3 |
| CCC1CC(=O)N(C(F)(F)F)C1 + methane (C) ⇌ ethane (CC) + CC1CC(=O)N(C(F)(F)F)C1 | 2.8 | 2.0 |
| CCC1CC(=O)N(C)C1 + chlorine (ClCl) ⇌ CN1CC(CCCl)CC1=O + hydrogen chloride (Cl) | -28.5 | -27.9 |